Proton affinities of OOC1CCCO1, computed (isolated molecules, 298.15 K, ±0.019 eV)

ion formed: atom, proton affinity (eV)
OOC1CCC[OH+]1: O, 8.494